Relaxed molecules, computed positions (Å). Atoms in the order of the SMILES, hydrogens last

# CC[C@H](Cc1cccs1)C(=O)O

24
CC[C@H](Cc1cccs1)C(=O)O
C 1.711 0.511 -1.418
C 1.047 1.114 -0.188
C -0.486 1.161 -0.271
C -1.138 -0.221 -0.366
C -0.773 -1.111 0.778
C -0.052 -2.271 0.748
C 0.136 -2.851 2.035
C -0.446 -2.115 3.025
S -1.225 -0.723 2.395
C -0.914 2.009 -1.442
O -1.507 1.623 -2.416
O -0.538 3.298 -1.293
H 1.438 -0.535 -1.549
H 2.795 0.558 -1.325
H 1.430 1.044 -2.328
H 1.315 0.535 0.697
H 1.413 2.128 -0.030
H -0.845 1.668 0.629
H -0.837 -0.706 -1.294
H -2.220 -0.096 -0.428
H 0.329 -2.695 -0.169
H 0.674 -3.768 2.215
H -0.468 -2.316 4.083
H -0.838 3.758 -2.087

C3 [C@H]: H18, C4, C10 anticlockwise seen from C2

# CS(=O)(=O)[C@H](O)[C@H](O)Cc1ccc(C#N)cc1

30
CS(=O)(=O)[C@H](O)[C@H](O)Cc1ccc(C#N)cc1
C 1.985 0.411 3.276
S 0.944 1.624 2.539
O -0.312 1.645 3.243
O 1.694 2.842 2.391
C 0.673 1.018 0.857
O 1.865 1.224 0.150
C -0.544 1.729 0.249
O -1.733 1.295 0.867
C -0.661 1.417 -1.242
C -0.729 -0.056 -1.540
C 0.405 -0.744 -1.974
C 0.359 -2.108 -2.224
C -0.836 -2.803 -2.039
C -0.891 -4.213 -2.295
N -0.931 -5.352 -2.501
C -1.980 -2.126 -1.608
C -1.921 -0.763 -1.362
H 2.857 0.273 2.640
H 2.276 0.813 4.243
H 1.423 -0.510 3.394
H 0.478 -0.052 0.908
H 2.169 2.118 0.356
H -0.413 2.812 0.364
H -1.664 1.481 1.811
H -1.568 1.913 -1.589
H 0.186 1.862 -1.762
H 1.333 -0.205 -2.106
H 1.239 -2.636 -2.562
H -2.902 -2.672 -1.469
H -2.800 -0.240 -1.016

C5 [C@H]: H21, O6, C7 anticlockwise seen from S2
C7 [C@H]: H23, O8, C9 anticlockwise seen from C5

# C=C[C@@H](C[C@@H](C=C)C(F)F)c1ccncc1

31
C=C[C@@H](C[C@@H](C=C)C(F)F)c1ccncc1
C -0.803 2.127 2.807
C -0.248 1.974 1.606
C -0.265 0.685 0.832
C -1.062 0.860 -0.467
C -1.125 -0.423 -1.300
C -1.867 -1.518 -0.590
C -1.331 -2.698 -0.285
C -1.767 -0.158 -2.646
F -3.033 0.322 -2.488
F -1.070 0.792 -3.325
C 1.147 0.211 0.570
C 1.665 -0.900 1.227
C 2.970 -1.302 0.968
N 3.782 -0.681 0.110
C 3.282 0.386 -0.517
C 1.992 0.866 -0.325
H -0.774 3.075 3.324
H -1.298 1.303 3.303
H 0.248 2.813 1.131
H -0.759 -0.072 1.444
H -0.619 1.657 -1.066
H -2.073 1.180 -0.212
H -0.111 -0.768 -1.518
H -2.893 -1.301 -0.317
H -1.901 -3.458 0.231
H -0.305 -2.930 -0.541
H -1.824 -1.046 -3.273
H 1.057 -1.450 1.935
H 3.382 -2.167 1.472
H 3.947 0.883 -1.212
H 1.660 1.734 -0.878

C3 [C@@H]: H20, C4, C11 clockwise seen from C2
C5 [C@@H]: H23, C6, C8 clockwise seen from C4

# C=C[C@H]([SiH3])N/C=C\C#CC

23
C=C[C@H]([SiH3])N/C=C\C#CC
C 0.428 -0.651 2.283
C 0.550 0.676 2.317
C 0.510 1.571 1.110
Si -1.023 2.682 1.141
N 0.531 0.883 -0.170
C 1.688 0.261 -0.584
C 1.730 -0.808 -1.404
C 0.539 -1.450 -1.841
C -0.505 -1.968 -2.171
C -1.744 -2.612 -2.596
H 0.325 -1.190 1.351
H 0.444 -1.230 3.195
H 0.662 1.180 3.271
H 1.375 2.243 1.139
H -0.892 3.758 0.143
H -2.193 1.840 0.819
H -1.190 3.265 2.486
H -0.305 0.358 -0.391
H 2.603 0.720 -0.233
H 2.686 -1.183 -1.734
H -2.586 -1.927 -2.503
H -1.677 -2.925 -3.636
H -1.956 -3.491 -1.989

C3 [C@H]: H14, Si4, N5 anticlockwise seen from C2
C6=C7 Z: N5 and C8 on the same side